Geometry, computed (gas phase, Å, at the energy minimum):

18
C5H9BrO3
C 0.79 0.94 -0.05
O -0.01 0.56 -2.23
C 0.59 0.37 1.33
H 0.85 -1.37 3.30
C -0.37 0.56 -0.94
O 0.74 -0.98 1.27
H 0.85 2.02 -0.01
H -0.36 0.67 1.77
C 0.26 -1.66 2.43
H -1.87 1.03 -3.03
H -1.51 -0.70 -2.94
O -1.49 0.34 -0.55
H 1.73 0.57 -0.47
Br 1.94 1.20 2.55
H 0.38 -2.72 2.24
C -1.09 0.28 -3.14
H -0.65 0.32 -4.13
H -0.79 -1.43 2.60

Structure: COC(=O)C[C@H](Br)OC

47
C16H24BN3O3
H 1.28 2.62 -0.23
C 0.24 -0.37 3.81
H 1.18 -1.96 7.14
N 0.02 0.27 2.58
N -0.49 1.63 0.21
H 0.08 -3.64 -1.45
H -1.18 -2.06 6.37
C -1.10 0.31 0.42
H 0.67 -1.25 -3.12
H -0.62 2.18 1.05
C 0.67 -0.64 -1.06
C -0.70 -0.33 1.72
H 2.31 0.18 3.81
C 1.53 -0.33 4.36
C 0.82 -1.70 -2.15
H -2.28 -2.21 -0.98
O -1.94 -0.59 -3.16
H -0.99 -2.44 0.20
C -1.23 -2.03 -0.79
H -1.10 -1.33 1.92
H 1.52 1.19 0.75
O -2.14 1.43 -2.00
H -1.78 -1.00 4.18
H 1.12 -1.02 -0.13
C 0.89 -1.51 6.20
H -0.51 2.56 -4.37
H 1.80 -2.16 -2.13
H 0.74 3.79 -4.58
H -1.70 1.89 -1.26
C -0.76 -0.99 4.55
C 0.95 1.60 -0.09
H 2.07 2.73 -2.74
H 1.09 2.09 -4.95
H -2.18 0.48 0.51
O 0.71 1.20 -2.52
B -1.62 0.17 -2.07
C 1.00 2.54 -2.86
H 0.46 3.22 -2.18
C 0.55 2.76 -4.28
H -2.43 -0.07 -3.80
N 1.86 -0.90 5.51
C 1.27 0.74 -1.30
C -0.43 -1.58 5.76
H 2.36 0.69 -1.40
C -0.85 -0.53 -0.85
C -0.32 -2.70 -1.84
H -0.88 -2.93 -2.74

Structure: CCO[C@H]1CN[C@H](/C=N/c2cccnc2)[C@]2(B(O)O)CCC[C@@H]12